## Conformers (computed, isolated molecules, atoms numbered as in the SMILES, hydrogens last, from a machine-learned potential, ±0.1 kcal/mol)

### O/N=C\c1ccc2c(N[C@H](Cl)[C@H]3CCCCS3)cccc2c1

| conformer | shape | ΔE (kcal/mol) |
| --- | --- | --- |
| 1 | H23-O1-N2-C3 179°; N2-C3-C4-C5 -178°; C7-C8-N9-C10 -164°; C8-N9-C10-Cl11 -83°; N9-C10-C12-C13 -170°; C10 on C12 axial | 0.00 |
| 2 | H23-O1-N2-C3 180°; N2-C3-C4-C5 1°; C7-C8-N9-C10 -75°; C8-N9-C10-Cl11 -70°; N9-C10-C12-C13 61°; C10 on C12 equatorial | 1.52 |
| 3 | H23-O1-N2-C3 -180°; N2-C3-C4-C5 -179°; C7-C8-N9-C10 61°; C8-N9-C10-Cl11 -131°; N9-C10-C12-C13 -172°; C10 on C12 axial | 2.20 |
| 4 | H23-O1-N2-C3 180°; N2-C3-C4-C5 -179°; C7-C8-N9-C10 -75°; C8-N9-C10-Cl11 -64°; N9-C10-C12-C13 -74° | 2.34 |
| 5 | H23-O1-N2-C3 -179°; N2-C3-C4-C5 -1°; C7-C8-N9-C10 -96°; C8-N9-C10-Cl11 -80°; N9-C10-C12-C13 180°; C10 on C12 axial | 2.87 |

### O/N=C\c1ccc2c(N[C@H](Cl)[C@@H]3CCCCS3)cccc2c1

| conformer | shape | ΔE (kcal/mol) |
| --- | --- | --- |
| 1 | H23-O1-N2-C3 -180°; N2-C3-C4-C5 -1°; C7-C8-N9-C10 177°; C8-N9-C10-Cl11 -67°; N9-C10-C12-C13 -175°; C10 on C12 equatorial | 0.00 |
| 2 | H23-O1-N2-C3 -180°; N2-C3-C4-C5 -180°; C7-C8-N9-C10 -177°; C8-N9-C10-Cl11 -70°; N9-C10-C12-C13 59°; C10 on C12 equatorial | 0.40 |
| 3 | H23-O1-N2-C3 180°; N2-C3-C4-C5 4°; C7-C8-N9-C10 -74°; C8-N9-C10-Cl11 -62°; N9-C10-C12-C13 -173°; C10 on C12 equatorial | 1.63 |
| 4 | H23-O1-N2-C3 180°; N2-C3-C4-C5 -179°; C7-C8-N9-C10 176°; C8-N9-C10-Cl11 -68°; N9-C10-C12-C13 -49°; C10 on C12 axial | 2.73 |
| 5 | H23-O1-N2-C3 179°; N2-C3-C4-C5 -175°; C7-C8-N9-C10 175°; C8-N9-C10-Cl11 -68°; N9-C10-C12-C13 -178° | 2.77 |